# Calculated conformers (isolated molecules, atoms numbered as in the SMILES, hydrogens last, machine-learned potential, ±0.4 kJ/mol)

## N#CONc1nnnn1C(F)(F)F

| conformer | shape | energy above the lowest (kJ/mol) |
| --- | --- | --- |
| 1 | C2-O3-N4-C5 140°; O3-N4-C5-N6 122°; N8-N9-C10-F11 32° | 0.0 |
| 2 | C2-O3-N4-C5 108°; O3-N4-C5-N6 -22°; N8-N9-C10-F11 42° | 9.5 |

## O=[N+]([O-])N1CCN(C(F)(F)F)CC1

| conformer | shape | energy above the lowest (kJ/mol) |
| --- | --- | --- |
| 1 | O1-N2-N4-C5 -159°; C6-N7-C8-F9 177° | 0.0 |
| 2 | O1-N2-N4-C5 -157°; C6-N7-C8-F9 -176° | 1.5 |
| 3 | O1-N2-N4-C5 -24°; C6-N7-C8-F9 62° | 22.6 |
| 4 | O1-N2-N4-C5 166°; C6-N7-C8-F9 50° | 25.6 |

## O=C(CC(F)F)SCC1CC1

| conformer | shape | energy above the lowest (kJ/mol) |
| --- | --- | --- |
| 1 | O1-C2-C3-C4 -43°; C2-C3-C4-F5 -69°; O1-C2-S7-C8 -3°; C2-S7-C8-C9 -94°; S7-C8-C9-C10 154° | 0.0 |
| 2 | O1-C2-C3-C4 46°; C2-C3-C4-F5 69°; O1-C2-S7-C8 2°; C2-S7-C8-C9 78°; S7-C8-C9-C10 150° | 0.6 |
| 3 | O1-C2-C3-C4 44°; C2-C3-C4-F5 69°; O1-C2-S7-C8 2°; C2-S7-C8-C9 172°; S7-C8-C9-C10 150° | 3.1 |
| 4 | O1-C2-C3-C4 104°; C2-C3-C4-F5 -180°; O1-C2-S7-C8 -4°; C2-S7-C8-C9 -180°; S7-C8-C9-C10 -81° | 8.8 |

## C(#C[C@@H]1CSCC[C@]23SCN[C@@H]2C[C@@H]13)c1ccccc1

| conformer | shape | energy above the lowest (kJ/mol) |
| --- | --- | --- |
| 1 | differs in other angles | 0.0 |
| 2 | differs in other angles | 10.1 |
| 3 | differs in other angles | 15.5 |
| 4 | differs in other angles | 22.6 |

## Fc1nnc(C#C[C@@H](F)C/N=C/c2ccccc2)o1

| conformer | shape | energy above the lowest (kJ/mol) |
| --- | --- | --- |
| 1 | C7-C8-C10-N11 173°; C8-C10-N11-C12 117°; N11-C12-C13-C14 1° | 0.0 |
| 2 | C7-C8-C10-N11 65°; C8-C10-N11-C12 -116°; N11-C12-C13-C14 -178° | 0.6 |
| 3 | C7-C8-C10-N11 172°; C8-C10-N11-C12 115°; N11-C12-C13-C14 0° | 1.0 |
| 4 | C7-C8-C10-N11 -53°; C8-C10-N11-C12 -111°; N11-C12-C13-C14 1° | 3.6 |
| 5 | C7-C8-C10-N11 -56°; C8-C10-N11-C12 108°; N11-C12-C13-C14 178° | 4.8 |

## Fc1nnc(C#C[C@@H](F)C/N=C\c2ccccc2)o1

| conformer | shape | energy above the lowest (kJ/mol) |
| --- | --- | --- |
| 1 | C7-C8-C10-N11 75°; C8-C10-N11-C12 -106°; N11-C12-C13-C14 -50° | 0.0 |
| 2 | C7-C8-C10-N11 171°; C8-C10-N11-C12 120°; N11-C12-C13-C14 132° | 3.5 |
| 3 | C7-C8-C10-N11 68°; C8-C10-N11-C12 -146°; N11-C12-C13-C14 -38° | 4.0 |
| 4 | C7-C8-C10-N11 172°; C8-C10-N11-C12 120°; N11-C12-C13-C14 -51° | 4.0 |
| 5 | C7-C8-C10-N11 172°; C8-C10-N11-C12 119°; N11-C12-C13-C14 132° | 5.2 |